Computed conformers (gas phase, atoms numbered as in the SMILES, hydrogens last, machine-learned potential, ±0.4 kJ/mol)

COC(CN)(OC)[S@@](C)=O

conformer,shape,relative energy (kJ/mol)
1,C1-O2-C3-C4 -52°; O2-C3-C4-N5 -58°; C3-C4-N5-H16 159°; O2-C3-O6-C7 46°; O2-C3-S8-C9 32°,0.0
2,C1-O2-C3-C4 43°; O2-C3-C4-N5 174°; C3-C4-N5-H16 80°; O2-C3-O6-C7 -62°; O2-C3-S8-C9 -42°,1.5
3,C1-O2-C3-C4 -171°; O2-C3-C4-N5 166°; C3-C4-N5-H16 63°; O2-C3-O6-C7 -71°; O2-C3-S8-C9 44°; hydrogen bond N5-H···O10 2.09 Å,3.8
4,C1-O2-C3-C4 -67°; O2-C3-C4-N5 -42°; C3-C4-N5-H16 69°; O2-C3-O6-C7 59°; O2-C3-S8-C9 52°,4.7
5,C1-O2-C3-C4 -60°; O2-C3-C4-N5 -46°; C3-C4-N5-H16 54°; O2-C3-O6-C7 57°; O2-C3-S8-C9 -16°; hydrogen bond N5-H···O10 2.12 Å,6.9

O=C(CCl)SC[SiH3]

conformer,shape,relative energy (kJ/mol)
1,O1-C2-C3-Cl4 -89°; O1-C2-S5-C6 4°; C2-S5-C6-Si7 80°,0.0
2,O1-C2-C3-Cl4 87°; O1-C2-S5-C6 0°; C2-S5-C6-Si7 84°,0.6
3,O1-C2-C3-Cl4 -2°; O1-C2-S5-C6 2°; C2-S5-C6-Si7 82°,1.1
4,O1-C2-C3-Cl4 -89°; O1-C2-S5-C6 2°; C2-S5-C6-Si7 178°,2.2
5,O1-C2-C3-Cl4 0°; O1-C2-S5-C6 0°; C2-S5-C6-Si7 -180°,2.2